Enthalpies of isomers of C12H12ClNO, calculated (gas phase, 298.15 K, ±1 kJ/mol)

isomer: relative enthalpy (kJ/mol)
- NC(=O)[C@@H]1C[C@H]1/C=C/c1ccc(Cl)cc1: 0.0
- NC(=O)[C@@H]1C[C@@H]1/C=C/c1ccc(Cl)cc1: 2.3
- NC(=O)[C@@H]1C[C@H]1/C=C\c1ccc(Cl)cc1: 5.6
- NC(=O)[C@@H]1C[C@@H]1/C=C\c1ccc(Cl)cc1: 11.4